Bond dissociation enthalpy by substituent (calculated, isolated molecules, 298.15 K, machine-learned potential, ±0.7 kcal/mol)

substituent	molecule	product	bond dissociation enthalpy (kcal/mol)
carbamoyl	CC(C)c1cccc(S(=O)(=O)NCC(N)=O)c1	CC(C)c1cccc([S](=O)=O)c1 + [NH]CC(N)=O	72.9
hydroxymethyl	CC(C)c1cccc(S(=O)(=O)NCCO)c1	CC(C)c1cccc([S](=O)=O)c1 + [NH]CCO	74.0
formyl	CC(C)c1cccc(S(=O)(=O)NCC=O)c1	CC(C)c1cccc([S](=O)=O)c1 + [NH]CC=O	74.3
methyl	CCNS(=O)(=O)c1cccc(C(C)C)c1	CC[NH] + CC(C)c1cccc([S](=O)=O)c1	74.3
tert-butyl	CC(C)c1cccc(S(=O)(=O)NCC(C)(C)C)c1	CC(C)c1cccc([S](=O)=O)c1 + CC(C)(C)C[NH]	74.4
ethynyl	C#CCNS(=O)(=O)c1cccc(C(C)C)c1	C#CC[NH] + CC(C)c1cccc([S](=O)=O)c1	74.4
vinyl	C=CCNS(=O)(=O)c1cccc(C(C)C)c1	C=CC[NH] + CC(C)c1cccc([S](=O)=O)c1	74.6
hydroxy	CC(C)c1cccc(S(=O)(=O)NCO)c1	CC(C)c1cccc([S](=O)=O)c1 + [NH]CO	75.7